# Reaction energies (calculated, gas phase, 298.15 K, from a machine-learned potential, ±0.7 kcal/mol)

{"reaction": "O=S(=O)(c1ccc(Cl)cn1)C1CCOC1 + Cl (hydrogen chloride) ⇌ O=S(=O)(c1ccccn1)C1CCOC1 + ClCl (chlorine)", "type": "reverse of the chlorination of the aromatic ring", "delta_h_kcal_per_mol": 27.7, "delta_g_kcal_per_mol": 27.1}
{"reaction": "O=S(=O)(c1ncccc1Cl)C1CCOC1 + Cl (hydrogen chloride) ⇌ O=S(=O)(c1ccccn1)C1CCOC1 + ClCl (chlorine)", "type": "reverse of the chlorination of the aromatic ring", "delta_h_kcal_per_mol": 23.6, "delta_g_kcal_per_mol": 22.7}
{"reaction": "O=C(SCO)C(Cl)CF + Cl (hydrogen chloride) ⇌ O=C(CCF)SCO + ClCl (chlorine)", "type": "reverse of the chlorination of a saturated carbon", "delta_h_kcal_per_mol": 25.1, "delta_g_kcal_per_mol": 24.4}
{"reaction": "CCCF + O=CSCO ⇌ O=C(CCF)SCO + C (methane)", "type": "reverse of the exchange of groups with methane", "delta_h_kcal_per_mol": -8.9, "delta_g_kcal_per_mol": -7.0}
{"reaction": "COCC(C)COC=CCc1ccccc1 ⇌ C=C(COC)COC=CCc1ccccc1 + [H][H] (hydrogen)", "type": "reverse of the hydrogenation of the C=C bond", "delta_h_kcal_per_mol": 30.3, "delta_g_kcal_per_mol": 22.0}
{"reaction": "COCC(C)(Cl)COC=CCc1ccccc1 ⇌ C=C(COC)COC=CCc1ccccc1 + Cl (hydrogen chloride)", "type": "reverse of the addition of hydrogen chloride to the C=C bond", "delta_h_kcal_per_mol": 17.7, "delta_g_kcal_per_mol": 7.1}
{"reaction": "CN(C)c1ccccc1C(N)=O ⇌ CN(C)c1ccccc1C#N + O (water)", "type": "reverse of the addition of water to the C≡N bond", "delta_h_kcal_per_mol": 17.8, "delta_g_kcal_per_mol": 5.8}
{"reaction": "CN(C)c1cc([N+](=O)[O-])ccc1C#N + O (water) ⇌ CN(C)c1ccccc1C#N + O[N+](=O)[O-] (nitric acid)", "type": "reverse of the nitration of the aromatic ring with nitric acid", "delta_h_kcal_per_mol": 29.1, "delta_g_kcal_per_mol": 27.9}
{"reaction": "CN(CBr)CC(Br)[N+](=O)[O-] ⇌ CN(C=C[N+](=O)[O-])CBr + Br (hydrogen bromide)", "type": "reverse of the addition of hydrogen bromide to the C=C bond", "delta_h_kcal_per_mol": 7.3, "delta_g_kcal_per_mol": -3.4}
{"reaction": "O=[N+]([O-])C=CN(CCl)CBr + Cl (hydrogen chloride) ⇌ CN(C=C[N+](=O)[O-])CBr + ClCl (chlorine)", "type": "reverse of the chlorination of a saturated carbon", "delta_h_kcal_per_mol": 26.8, "delta_g_kcal_per_mol": 26.4}
{"reaction": "CC(O)CC(C)(C)C=O ⇌ CC(=O)CC(C)(C)C=O + [H][H] (hydrogen)", "type": "reverse of the hydrogenation of the C=O bond", "delta_h_kcal_per_mol": 13.9, "delta_g_kcal_per_mol": 4.2}
{"reaction": "CC(O)(C#N)CC(C)(C)C=O ⇌ CC(=O)CC(C)(C)C=O + C#N (hydrogen cyanide)", "type": "reverse of the addition of hydrogen cyanide to the carbonyl group", "delta_h_kcal_per_mol": 9.4, "delta_g_kcal_per_mol": -3.2}